Conformers (calculated, isolated molecules, atoms numbered as in the SMILES, hydrogens last, ±0.1 kcal/mol)

CC(C)c1cccc(NC(=O)CC=O)c1:

{"conformer": "1", "shape": "C1-C2-C4-C5 -115°; C7-C8-N9-C10 180°; C8-N9-C10-O11 0°; N9-C10-C12-C13 -1°; C10-C12-C13-O14 1°; hydrogen bond N9-H···O14 1.90 Å", "delta_e_kcal_per_mol": 0.00}
{"conformer": "2", "shape": "C1-C2-C4-C5 61°; C7-C8-N9-C10 179°; C8-N9-C10-O11 0°; N9-C10-C12-C13 2°; C10-C12-C13-O14 -2°; hydrogen bond N9-H···O14 1.90 Å", "delta_e_kcal_per_mol": 0.29}
{"conformer": "3", "shape": "C1-C2-C4-C5 -63°; C7-C8-N9-C10 -1°; C8-N9-C10-O11 0°; N9-C10-C12-C13 2°; C10-C12-C13-O14 -1°; hydrogen bond N9-H···O14 1.90 Å", "delta_e_kcal_per_mol": 0.32}
{"conformer": "4", "shape": "C1-C2-C4-C5 117°; C7-C8-N9-C10 0°; C8-N9-C10-O11 0°; N9-C10-C12-C13 -6°; C10-C12-C13-O14 5°; hydrogen bond N9-H···O14 1.90 Å", "delta_e_kcal_per_mol": 0.34}

N#CBCc1ccc(N)cc1:

{"conformer": "1", "shape": "C2-B3-C4-C5 90°; B3-C4-C5-C6 86°; C7-C8-N9-H17 -158°", "delta_e_kcal_per_mol": 0.00}
{"conformer": "2", "shape": "C2-B3-C4-C5 0°; B3-C4-C5-C6 -89°; C7-C8-N9-H17 28°", "delta_e_kcal_per_mol": 3.94}
{"conformer": "3", "shape": "C2-B3-C4-C5 -180°; B3-C4-C5-C6 -89°; C7-C8-N9-H17 -156°", "delta_e_kcal_per_mol": 4.14}

CC(=O)O/C=C(/C)[S@](C)=O:

{"conformer": "1", "shape": "C1-C2-O4-C5 178°; C2-O4-C5-C6 -177°; C5-C6-S8-C9 -84°", "delta_e_kcal_per_mol": 0.00}
{"conformer": "2", "shape": "C1-C2-O4-C5 -179°; C2-O4-C5-C6 163°; C5-C6-S8-C9 77°", "delta_e_kcal_per_mol": 3.20}

CC(=O)O/C=C(\C)[S@](C)=O:

{"conformer": "1", "shape": "C1-C2-O4-C5 -179°; C2-O4-C5-C6 180°; C5-C6-S8-C9 -120°", "delta_e_kcal_per_mol": 0.00}
{"conformer": "2", "shape": "C1-C2-O4-C5 -180°; C2-O4-C5-C6 -176°; C5-C6-S8-C9 117°", "delta_e_kcal_per_mol": 0.47}

C=Cc1c(NC)nnn1[C@H](C)CSC#Cc1cscc1C(F)F:

{"conformer": "1", "shape": "C1-C2-C3-C4 18°; C3-C4-N5-C6 166°; N8-N9-C10-C11 -119°; N9-C10-C12-S13 -51°; C10-C12-S13-C14 -57°", "delta_e_kcal_per_mol": 0.00}
{"conformer": "2", "shape": "C1-C2-C3-C4 -16°; C3-C4-N5-C6 -70°; N8-N9-C10-C11 55°; N9-C10-C12-S13 -64°; C10-C12-S13-C14 -68°", "delta_e_kcal_per_mol": 0.58}
{"conformer": "3", "shape": "C1-C2-C3-C4 -26°; C3-C4-N5-C6 -162°; N8-N9-C10-C11 36°; N9-C10-C12-S13 -174°; C10-C12-S13-C14 61°", "delta_e_kcal_per_mol": 0.90}
{"conformer": "4", "shape": "C1-C2-C3-C4 65°; C3-C4-N5-C6 -43°; N8-N9-C10-C11 24°; N9-C10-C12-S13 66°; C10-C12-S13-C14 -79°", "delta_e_kcal_per_mol": 1.35}
{"conformer": "5", "shape": "C1-C2-C3-C4 -17°; C3-C4-N5-C6 -168°; N8-N9-C10-C11 75°; N9-C10-C12-S13 -168°; C10-C12-S13-C14 -87°", "delta_e_kcal_per_mol": 2.84}

NC[C@H](CCCO)c1ccc(Cl)cc1:

{"conformer": "1", "shape": "H15-N1-C2-C3 62°; N1-C2-C3-C4 58°; C2-C3-C4-C5 61°; C3-C4-C5-C6 -114°; C4-C5-C6-O7 67°; hydrogen bond O7-H···N1 1.98 Å", "delta_e_kcal_per_mol": 0.00}
{"conformer": "2", "shape": "H15-N1-C2-C3 61°; N1-C2-C3-C4 51°; C2-C3-C4-C5 63°; C3-C4-C5-C6 -76°; C4-C5-C6-O7 -44°; hydrogen bond O7-H···N1 2.00 Å", "delta_e_kcal_per_mol": 0.46}
{"conformer": "3", "shape": "H15-N1-C2-C3 -175°; N1-C2-C3-C4 -47°; C2-C3-C4-C5 -68°; C3-C4-C5-C6 70°; C4-C5-C6-O7 49°; hydrogen bond O7-H···N1 1.98 Å", "delta_e_kcal_per_mol": 0.80}
{"conformer": "4", "shape": "H15-N1-C2-C3 178°; N1-C2-C3-C4 -174°; C2-C3-C4-C5 174°; C3-C4-C5-C6 -179°; C4-C5-C6-O7 62°", "delta_e_kcal_per_mol": 0.97}
{"conformer": "5", "shape": "H15-N1-C2-C3 -57°; N1-C2-C3-C4 -178°; C2-C3-C4-C5 173°; C3-C4-C5-C6 -179°; C4-C5-C6-O7 179°", "delta_e_kcal_per_mol": 1.71}